# Calculated enthalpies of isomers (isolated molecules, 298.15 K)

## C8H12N2O3 (±1 kJ/mol)

isomer,ΔH relative to the lowest isomer listed (kJ/mol)
CC(=O)C[C@@H]1C(=O)NC(=O)[C@H]1CN,0.0
CC(=O)C[C@@H]1C(=O)NC(=O)[C@@H]1CN,6.4

## C6H10OS (±0.8 kJ/mol)

isomer,ΔH relative to the lowest isomer listed (kJ/mol)
CC(=O)[C@@H]1CC[C@H]1S,0.0
CC(=O)[C@@H]1CC[C@@H]1S,6.2

## C6H8O2S (±1.7 kJ/mol)

isomer,ΔH relative to the lowest isomer listed (kJ/mol)
C=CO[C@@H](S)/C=C/C=O,0.0
C#CCC(=O)C[S@@](C)=O,69.2
C#C[C@@H]1C[C@H]1S(C)(=O)=O,91.2
COOCc1cccs1,132.1

## C10H19BrN2OS (±1 kJ/mol)

isomer,ΔH relative to the lowest isomer listed (kJ/mol)
NN[C@@]1(Br)CC[C@H]2SCCC[C@@H]2COC1,0.0
NN[C@@]1(Br)CC[C@@H]2SCCC[C@@H]2COC1,4.0
NN[C@@]1(Br)CC[C@@H]2SCCC[C@H]2COC1,9.3
NN[C@@]1(Br)CC[C@H]2SCCC[C@H]2COC1,9.9